# Enthalpies of isomers, computed (gas phase, 298.15 K)

## C11H20N4O3S2 (±0.013 eV)

isomer,ΔH relative to the lowest isomer listed (eV)
CCO[C@@H]1CCCCC[C@H](S(=O)(=O)Nc2nnsn2)C1,0.003
CCO[C@@H]1CCCCC[C@@H](S(=O)(=O)Nc2nnsn2)C1,0.000

## C14H30ClN5O2S (±0.014 eV)

isomer,ΔH relative to the lowest isomer listed (eV)
CN(C)[C@@H]1CCCC[C@H]1[C@@](N)(O)N(C)[C@@H]1[C@@H](Cl)NCS[C@@H]1NO,0.000
CN(C)[C@@H]1CCCC[C@@H]1[C@](N)(O)N(C)[C@@H]1[C@@H](Cl)NCS[C@@H]1NO,0.338
CN(C)[C@@H]1CCCC[C@@H]1[C@@](N)(O)N(C)[C@@H]1[C@@H](Cl)NCS[C@@H]1NO,0.159

## C6H10OS (±0.016 eV)

isomer,ΔH relative to the lowest isomer listed (eV)
O=C1CCC(S)CC1,0.000
CS[C@@H]1CCCC1=O,0.173
O=C1CCCC[C@@H]1S,0.023

## C9H10O4S2 (±0.03 eV)

isomer,ΔH relative to the lowest isomer listed (eV)
COC(=O)c1c(S)cccc1S(C)(=O)=O,0.196
CS(=O)(=O)[C@@H]1C(=O)OC[C@H]1c1cccs1,0.175
CS(=O)(=O)C(=O)/C=C/[C@@H](O)c1cccs1,1.445
CS(=O)(=O)c1cccc(C(=O)OCS)c1,0.000
COC(=O)c1ccc(S(C)(=O)=O)cc1S,0.068
CS(=O)(=O)COC(=O)/C=C/c1cccs1,0.705
CS(=O)(=O)[C@@H](O)/C=C/C(=O)c1cccs1,1.010
CS(=O)(=O)COC(=O)c1cccc(S)c1,0.089

## C4H8N2O2 (±0.008 eV)

isomer,ΔH relative to the lowest isomer listed (eV)
N[C@@H]1NC(=O)[C@H]1CO,0.021
N[C@@H]1NC(=O)[C@@H]1CO,0.000

## C6H8F3NO2S (±0.01 eV)

isomer,ΔH relative to the lowest isomer listed (eV)
FC(F)(F)O[C@@H]1NS[C@@H]2OCC[C@@H]12,0.682
FC(F)(F)O[C@@H]1NS[C@@H]2OCC[C@H]12,0.043
FC(F)(F)O[C@@H]1NS[C@H]2OCC[C@@H]21,0.662
FC(F)(F)O[C@@H]1NS[C@H]2OCC[C@H]21,0.000